Conformers (calculated, isolated molecules, atoms numbered as in the SMILES, hydrogens last, ±0.1 kcal/mol)

**C[C@@H]1S[C@@H](N)O[C@H]2NCCC[C@@]2(C#N)[C@@H]1S(C)(=O)=O**

{"conformer": "1", "shape": "S3-C4-N5-H25 -176°; C12-C15-S16-C17 79°; O6 on C7 axial; C13 on C12 axial; C15 on C12 equatorial", "relative_energy_kcal_per_mol": 0.00}
{"conformer": "2", "shape": "S3-C4-N5-H25 44°; C12-C15-S16-C17 79°; O6 on C7 axial; C13 on C12 axial; C15 on C12 equatorial", "relative_energy_kcal_per_mol": 1.78}
{"conformer": "3", "shape": "S3-C4-N5-H25 -57°; C12-C15-S16-C17 -46°; O6 on C7 axial; C13 on C12 axial; C15 on C12 equatorial", "relative_energy_kcal_per_mol": 2.53}
{"conformer": "4", "shape": "S3-C4-N5-H25 50°; C12-C15-S16-C17 147°; O6 on C7 axial; C13 on C12 axial; C15 on C12 equatorial", "relative_energy_kcal_per_mol": 2.77}
{"conformer": "5", "shape": "S3-C4-N5-H25 -56°; C12-C15-S16-C17 95°; O6 on C7 axial; C13 on C12 axial; C15 on C12 equatorial", "relative_energy_kcal_per_mol": 3.53}

**C[C@@H]1S[C@@H](N)O[C@H]2NCCC[C@]2(C#N)[C@@H]1S(C)(=O)=O**

{"conformer": "1", "shape": "S3-C4-N5-H25 -176°; C12-C15-S16-C17 -169°; O6 on C7 equatorial; C13 on C12 axial; C15 on C12 equatorial", "relative_energy_kcal_per_mol": 0.00}
{"conformer": "2", "shape": "S3-C4-N5-H25 176°; C12-C15-S16-C17 88°; O6 on C7 equatorial; C13 on C12 axial; C15 on C12 equatorial", "relative_energy_kcal_per_mol": 2.17}
{"conformer": "3", "shape": "S3-C4-N5-H25 -175°; C12-C15-S16-C17 55°; O6 on C7 equatorial; C13 on C12 axial; C15 on C12 equatorial", "relative_energy_kcal_per_mol": 3.00}
{"conformer": "4", "shape": "S3-C4-N5-H25 -54°; C12-C15-S16-C17 91°; O6 on C7 equatorial; C13 on C12 axial; C15 on C12 equatorial", "relative_energy_kcal_per_mol": 3.55}